# Calculated conformers (isolated molecules, atoms numbered as in the SMILES, hydrogens last, machine-learned potential, ±0.4 kJ/mol)

## Fc1nc2ccc(C3CC3)cc2[nH]1

conformer: shape, ΔE (kJ/mol)
1: C6-C7-C8-C9 -35°, 0.0
2: C6-C7-C8-C9 56°, 2.8

## Fc1nc2ccc(Cc3ccccc3)cc2[nH]1

1: C6-C7-C8-C9 122°; C7-C8-C9-C10 118°, 0.0
2: C6-C7-C8-C9 -65°; C7-C8-C9-C10 134°, 0.6
3: C6-C7-C8-C9 -41°; C7-C8-C9-C10 108°, 1.2